Computed positions (Å), relaxed molecules. Atoms in no particular order

atom x y z
C1 -2.057 0.864 -0.413
N2 1.288 -0.584 0.307
O3 2.187 0.969 -1.763
C4 0.324 0.156 -0.277
C5 -1.322 -0.744 1.250
O6 0.025 1.843 -2.162
H7 0.470 2.332 -2.858
H8 -0.522 -2.152 2.664
C9 0.973 -1.379 1.328
H10 -2.342 -0.794 1.605
B11 0.868 1.044 -1.471
C12 -1.000 0.093 0.180
C13 -0.317 -1.492 1.834
H14 1.786 -1.948 1.758
N15 -2.966 1.447 -0.828
H16 2.605 0.346 -1.154

Bonds of each atom but hydrogen, with their lengths:
C1: C12 1.436, N15 1.157
N2: C4 1.348, C9 1.332
O3: B11 1.353, H16 0.966
C4: N2 1.348, B11 1.584, C12 1.402
C5: H10 1.081, C12 1.396, C13 1.382
O6: H7 0.960, B11 1.351
C9: N2 1.332, C13 1.390, H14 1.081
B11: O3 1.353, C4 1.584, O6 1.351
C12: C1 1.436, C4 1.402, C5 1.396
C13: C5 1.382, H8 1.080, C9 1.390
N15: C1 1.157

Triple bond: C1#N15
Aromatic bonds: N2:C4, N2:C9, C4:C12, C5:C12, C5:C13, C9:C13

SMILES: N#Cc1cccnc1B(O)O

Atoms in the order of the SMILES: N15, C1, C12, C5, C13, C9, N2, C4, B11, O3, O6

---

atom x y z
H1 -2.607 -2.921 -1.393
O2 -0.556 3.245 0.143
H3 1.200 -1.173 0.625
C4 1.333 -0.422 1.406
C5 -0.989 -0.063 -0.580
H6 3.408 -0.025 0.943
H7 -2.178 -1.453 0.554
C8 -0.496 0.193 -1.859
C9 -0.796 -0.690 -2.888
H10 0.943 1.678 1.695
H11 -0.423 -0.505 -3.888
H12 -1.262 0.535 1.430
C13 0.797 0.918 0.925
N14 -1.538 -1.790 -2.734
C15 2.802 -0.339 1.793
C16 -1.767 -1.203 -0.413
C17 -0.684 0.874 0.565
H18 2.954 0.386 2.592
H19 0.743 -0.759 2.263
H20 -2.307 2.275 -0.014
C21 -1.225 2.244 0.207
C22 -2.008 -2.027 -1.508
H23 1.367 1.259 0.057
H24 0.110 1.067 -2.056
H25 3.179 -1.301 2.136

Bonds of each atom but hydrogen, with their lengths:
O2: C21 1.206
C4: H3 1.092, C13 1.521, C15 1.521, H19 1.094
C5: C8 1.394, C16 1.390, C17 1.511
C8: C5 1.394, C9 1.389, H24 1.082
C9: C8 1.389, H11 1.083, N14 1.336
C13: C4 1.521, H10 1.092, C17 1.525, H23 1.093
N14: C9 1.336, C22 1.334
C15: C4 1.521, H6 1.090, H18 1.090, H25 1.089
C16: C5 1.390, H7 1.080, C22 1.391
C17: C5 1.511, H12 1.094, C13 1.525, C21 1.516
C21: O2 1.206, C17 1.516, H20 1.105
C22: H1 1.082, N14 1.334, C16 1.391

Double bond: O2=C21
Aromatic bonds: C5:C8, C5:C16, C8:C9, C9:N14, N14:C22, C16:C22

SMILES: CCC[C@@H](C=O)c1ccncc1

Atoms in the order of the SMILES: C15, C4, C13, C17, C21, O2, C5, C16, C22, N14, C9, C8